Calculated deprotonation enthalpies (gas phase, 298.15 K, ±1.8 kJ/mol):

[N-]=[N+]=NC(=O)CF:

ion formed	atom	deprotonation enthalpy (kJ/mol)
[N-]=[N+]=NC(=O)[CH-]F	C	1478.0

[N-]=[N+]=NC(=O)CN:

ion formed	atom	deprotonation enthalpy (kJ/mol)
[N-]=[N+]=NC(=O)[CH-]N	C	1489.1
[N-]=[N+]=NC(=O)C[NH-]	N	1591.9